Computed bond lengths and angles (gas phase, atoms numbered as in the SMILES, hydrogens last)

O=Cc1ccc2ccc(F)cc2n1

bond	length (Å)
O1=C2	1.208
C2-C3	1.490
C3:C4	1.413
C4:C5	1.367
C5:C6	1.414
C6:C7	1.416
C7:C8	1.370
C8:C9	1.407
C9-F10	1.340
C9:C11	1.363
C11:C12	1.415
C12:N13	1.360
N13:C3	1.317
C12:C6	1.419

angle	value (degrees)
O1-C2-C3	123.3
C2-C3-C4	120.3
C2-C3-N13	115.0
C4-C3-N13	124.8
C3-C4-C5	118.2
C4-C5-C6	119.3
C5-C6-C7	122.8
C5-C6-C12	118.0
C7-C6-C12	119.2
C6-C7-C8	120.6
C7-C8-C9	118.9
C8-C9-F10	117.4
C8-C9-C11	123.1
F10-C9-C11	119.6

O=Cc1ccc2ccc(S)nc2c1

bond	length (Å)
O1=C2	1.210
C2-C3	1.478
C3:C4	1.415
C4:C5	1.368
C5:C6	1.417
C6:C7	1.417
C7:C8	1.364
C8:C9	1.423
C9-S10	1.759
C9:N11	1.309
N11:C12	1.365
C12:C13	1.413
C13:C3	1.375
C12:C6	1.414

angle	value (degrees)
O1-C2-C3	124.1
C2-C3-C4	120.2
C2-C3-C13	118.9
C4-C3-C13	120.9
C3-C4-C5	119.7
C4-C5-C6	120.5
C5-C6-C7	122.9
C5-C6-C12	119.7
C7-C6-C12	117.3
C6-C7-C8	119.5
C7-C8-C9	118.5
C8-C9-S10	116.9
C8-C9-N11	124.1
S10-C9-N11	119.0

O=Cc1ccc2ccccc2n1

bond	length (Å)
O1=C2	1.209
C2-C3	1.489
C3:C4	1.414
C4:C5	1.366
C5:C6	1.415
C6:C7	1.415
C7:C8	1.371
C8:C9	1.413
C9:C10	1.370
C10:C11	1.415
C11:N12	1.362
N12:C3	1.316
C11:C6	1.418

angle	value (degrees)
O1-C2-C3	123.4
C2-C3-C4	120.2
C2-C3-N12	115.2
C4-C3-N12	124.7
C3-C4-C5	118.2
C4-C5-C6	119.3
C5-C6-C7	122.8
C5-C6-C11	118.0
C7-C6-C11	119.2
C6-C7-C8	120.3
C7-C8-C9	120.4
C8-C9-C10	120.5
C9-C10-C11	120.1
C10-C11-N12	118.3